## Calculated reaction thermochemistry (gas phase, 298.15 K, from a machine-learned potential, ±0.6 kcal/mol)

reaction: ΔH (kcal/mol) | ΔG (kcal/mol)
CC(CF)CS(C)(=O)=O + methane, C → CC(C)CS(C)(=O)=O + fluoromethane, CF: 6.1 | 4.8
c1nc2c([nH]1)CC2 + nitric acid, O[N+](=O)[O-] → O=[N+]([O-])c1nc2c([nH]1)CC2 + water, O: -27.5 | -25.9
c1cc2ocnc2nn1 + chlorine, ClCl → Clc1cc2ocnc2nn1 + hydrogen chloride, Cl: -28.0 | -27.5
CSc1c(C(C)(C)C)cccc1C(F)(F)F + chlorine, ClCl → CSc1c(C(C)(C)C)cc(Cl)cc1C(F)(F)F + hydrogen chloride, Cl: -29.0 | -28.4